## Bond strengths of CC(C)c1cc(F)no1 (computed, gas phase, 298.15 K, ±0.02 eV)

bond	radicals formed	bond dissociation enthalpy (eV)
C-C	methyl radical, [CH3] + C[CH]c1cc(F)no1	3.308
C-C	isopropyl radical, C[CH]C + Fc1c[c]on1	4.806
C-F	CC(C)c1c[c]no1 + fluorine atom, [F]	5.526
C-H	[CH2]C(C)c1cc(F)no1 + hydrogen atom, [H]	4.462
C-H	C[C](C)c1cc(F)no1 + hydrogen atom, [H]	3.659
C-H	CC(C)c1[c]c(F)no1 + hydrogen atom, [H]	5.318